## Computed conformers of CC(=O)[C@H]1CCC[C@@H]1Cc1ccccc1 (isolated molecules, atoms numbered as in the SMILES, hydrogens last, ±0.1 kcal/mol)

| conformer | shape | energy above the lowest (kcal/mol) |
| --- | --- | --- |
| 1 | C1-C2-C4-C5 143°; C7-C8-C9-C10 179°; C8-C9-C10-C11 -73° | 0.00 |
| 2 | C1-C2-C4-C5 70°; C7-C8-C9-C10 65°; C8-C9-C10-C11 76° | 0.62 |
| 3 | C1-C2-C4-C5 73°; C7-C8-C9-C10 -66°; C8-C9-C10-C11 -91° | 0.75 |
| 4 | C1-C2-C4-C5 73°; C7-C8-C9-C10 -65°; C8-C9-C10-C11 -93° | 0.78 |
| 5 | C1-C2-C4-C5 170°; C7-C8-C9-C10 62°; C8-C9-C10-C11 -104° | 0.92 |